# Conformers (calculated, gas phase, atoms numbered as in the SMILES, hydrogens last, from a machine-learned potential, ±0.1 kcal/mol)

## O=C(/C=C\c1ccc([N+](=O)[O-])cc1)OCCCO

conformer	shape	ΔE (kcal/mol)
1	O1-C2-C3-C4 -13°; C3-C4-C5-C6 142°; C7-C8-N9-O10 -1°; O1-C2-O14-C15 2°; C2-O14-C15-C16 95°; hydrogen bond O18-H···O1 1.97 Å	0.00
2	O1-C2-C3-C4 -1°; C3-C4-C5-C6 -142°; C7-C8-N9-O10 2°; O1-C2-O14-C15 0°; C2-O14-C15-C16 96°; hydrogen bond O18-H···O1 2.01 Å	0.22
3	O1-C2-C3-C4 -5°; C3-C4-C5-C6 -39°; C7-C8-N9-O10 -179°; O1-C2-O14-C15 1°; C2-O14-C15-C16 -96°; hydrogen bond O18-H···O1 2.01 Å	0.24
4	O1-C2-C3-C4 134°; C3-C4-C5-C6 140°; C7-C8-N9-O10 3°; O1-C2-O14-C15 -4°; C2-O14-C15-C16 176°	1.49
5	O1-C2-C3-C4 -178°; C3-C4-C5-C6 60°; C7-C8-N9-O10 178°; O1-C2-O14-C15 -2°; C2-O14-C15-C16 175°	3.14

## CC(=O)O/C=C(/O)CB(O)O

conformer	shape	ΔE (kcal/mol)
1	C1-C2-O4-C5 178°; C2-O4-C5-C6 -179°; C5-C6-O7-H16 2°; C5-C6-C8-B9 121°; C6-C8-B9-O10 -153°	0.00
2	C1-C2-O4-C5 180°; C2-O4-C5-C6 -178°; C5-C6-O7-H16 -2°; C5-C6-C8-B9 -90°; C6-C8-B9-O10 -160°	1.41
3	C1-C2-O4-C5 178°; C2-O4-C5-C6 177°; C5-C6-O7-H16 2°; C5-C6-C8-B9 119°; C6-C8-B9-O10 -152°	2.60

## CC(=O)O/C=C(\O)CB(O)O

conformer	shape	ΔE (kcal/mol)
1	C1-C2-O4-C5 179°; C2-O4-C5-C6 -180°; C5-C6-O7-H16 -2°; C5-C6-C8-B9 -104°; C6-C8-B9-O10 29°	0.00
2	C1-C2-O4-C5 2°; C2-O4-C5-C6 133°; C5-C6-O7-H16 3°; C5-C6-C8-B9 124°; C6-C8-B9-O10 -153°	3.14
3	C1-C2-O4-C5 179°; C2-O4-C5-C6 175°; C5-C6-O7-H16 178°; C5-C6-C8-B9 -105°; C6-C8-B9-O10 23°	6.18

## S=C(CCCl)c1ccco1

conformer	shape	ΔE (kcal/mol)
1	S1-C2-C3-C4 97°; C2-C3-C4-Cl5 179°; S1-C2-C6-C7 0°	0.00
2	S1-C2-C3-C4 -111°; C2-C3-C4-Cl5 64°; S1-C2-C6-C7 5°	0.77
3	S1-C2-C3-C4 91°; C2-C3-C4-Cl5 178°; S1-C2-C6-C7 -179°	1.05
4	S1-C2-C3-C4 106°; C2-C3-C4-Cl5 -65°; S1-C2-C6-C7 173°	2.52

## C=C[C@@H](Cc1ccccc1)S/C=C/C#CC

conformer	shape	ΔE (kcal/mol)
1	C1-C2-C3-C4 126°; C2-C3-C4-C5 -65°; C3-C4-C5-C6 101°; C2-C3-S11-C12 62°; C3-S11-C12-C13 150°	0.00
2	C1-C2-C3-C4 126°; C2-C3-C4-C5 -65°; C3-C4-C5-C6 101°; C2-C3-S11-C12 62°; C3-S11-C12-C13 150°	0.00
3	C1-C2-C3-C4 -10°; C2-C3-C4-C5 -172°; C3-C4-C5-C6 78°; C2-C3-S11-C12 -66°; C3-S11-C12-C13 -146°	0.01
4	C1-C2-C3-C4 125°; C2-C3-C4-C5 -174°; C3-C4-C5-C6 75°; C2-C3-S11-C12 61°; C3-S11-C12-C13 152°	0.47
5	C1-C2-C3-C4 -8°; C2-C3-C4-C5 -174°; C3-C4-C5-C6 76°; C2-C3-S11-C12 153°; C3-S11-C12-C13 164°	0.84

## C=C[C@@H](Cc1ccccc1)S/C=C\C#CC

conformer	shape	ΔE (kcal/mol)
1	C1-C2-C3-C4 121°; C2-C3-C4-C5 -66°; C3-C4-C5-C6 99°; C2-C3-S11-C12 61°; C3-S11-C12-C13 177°	0.00
2	C1-C2-C3-C4 121°; C2-C3-C4-C5 -65°; C3-C4-C5-C6 -80°; C2-C3-S11-C12 61°; C3-S11-C12-C13 179°	0.04
3	C1-C2-C3-C4 116°; C2-C3-C4-C5 -177°; C3-C4-C5-C6 -98°; C2-C3-S11-C12 156°; C3-S11-C12-C13 176°	1.15
4	C1-C2-C3-C4 116°; C2-C3-C4-C5 -178°; C3-C4-C5-C6 79°; C2-C3-S11-C12 155°; C3-S11-C12-C13 166°	1.16
5	C1-C2-C3-C4 116°; C2-C3-C4-C5 -71°; C3-C4-C5-C6 94°; C2-C3-S11-C12 170°; C3-S11-C12-C13 168°	1.41